## Calculated electron affinities of radicals (isolated molecules, 298.15 K, ±0.02 eV)

radical: anion, electron affinity (eV)
- CSC(C)C[CH]C(=O)O: CSC(C)C[CH-]C(=O)O, 1.963
- CSC(C)CCC([O])=O: CSC(C)CCC(=O)[O-], 3.506
- FC(F)(F)c1ccc(C2C[N]2)cc1: FC(F)(F)c1ccc(C2C[N-]2)cc1, 1.617
- C=CCC[CH]S(C)(=O)=O: C=CCC[CH-]S(C)(=O)=O, 1.992
- [CH2]S(=O)(=O)CCCC=C: C=CCCCS([CH2-])(=O)=O, 2.262
- CC(C)(C)C(C[NH])CCc1ccccc1: CC(C)(C)C(C[NH-])CCc1ccccc1, 1.020
- [CH2]S(=O)(=O)c1cccc(S(=O)(=O)NCS)c1: [CH2-]S(=O)(=O)c1cccc(S(=O)(=O)NCS)c1, 2.821
- CS(=O)(=O)c1cccc(S(=O)(=O)[N]CS)c1: CS(=O)(=O)c1cccc(S(=O)(=O)[N-]CS)c1, 3.720
- CS(=O)(=O)c1cccc(S(=O)(=O)NC[S])c1: CS(=O)(=O)c1cccc(S(=O)(=O)NC[S-])c1, 3.365
- CN(C)[CH]C(=O)c1cccc(C(N)=O)c1: CN(C)[CH-]C(=O)c1cccc(C(N)=O)c1, 1.655
- CN(C)CC(=O)c1cccc(C([NH])=O)c1: CN(C)CC(=O)c1cccc(C([NH-])=O)c1, 3.290
- Cc1ccc(C=C=CC[NH])cc1: Cc1ccc(C=C=CC[NH-])cc1, 1.205
- COC([CH]C=O)=NC[N+](=O)[O-]: COC([CH-]C=O)=NC[N+](=O)[O-], 3.219
- O=C(OCO)[C](O)O: O=C(OCO)[C-](O)O, 1.360
- [O]C(O)C(=O)OCO: O=C(OCO)C([O-])O, 3.000
- [CH2]C(=O)OCC=CCC(N)=O: [CH2-]C(=O)OCC=CCC(N)=O, 2.431
- CC(=O)OCC=C[CH]C(N)=O: CC(=O)OCC=C[CH-]C(N)=O, 1.885
- CC(=O)OCC=CCC([NH])=O: CC(=O)OCC=CCC([NH-])=O, 3.030
- [O]CC1CN1Cl: [O-]CC1CN1Cl, 2.302
- [O]C(=O)CNC(=O)NCC(F)(F)F: O=C([O-])CNC(=O)NCC(F)(F)F, 4.263
- O=C(O)[CH]NC(=O)NCC(F)(F)F: O=C(O)[CH-]NC(=O)NCC(F)(F)F, 2.115
- O=C(O)C[N]C(=O)NCC(F)(F)F: O=C(O)C[N-]C(=O)NCC(F)(F)F, 3.669
- O=C(O)CNC(=O)[N]CC(F)(F)F: O=C(O)CNC(=O)[N-]CC(F)(F)F, 3.768